Bond dissociation enthalpies (computed, gas phase, 298.15 K, from a machine-learned potential, ±0.5 kcal/mol)

CCc1cccnc1N

{"bond": "C-C", "radicals_formed": "[CH3] (methyl radical) + [CH2]c1cccnc1N", "bond_dissociation_enthalpy_kcal_per_mol": 76.6}
{"bond": "C-H", "radicals_formed": "C[CH]c1cccnc1N + [H] (hydrogen atom)", "bond_dissociation_enthalpy_kcal_per_mol": 86.8}
{"bond": "N-H", "radicals_formed": "CCc1cccnc1[NH] + [H] (hydrogen atom)", "bond_dissociation_enthalpy_kcal_per_mol": 94.0}
{"bond": "C-H", "radicals_formed": "[CH2]Cc1cccnc1N + [H] (hydrogen atom)", "bond_dissociation_enthalpy_kcal_per_mol": 101.9}
{"bond": "C-C", "radicals_formed": "[CH2]C (ethyl radical) + Nc1[c]cccn1", "bond_dissociation_enthalpy_kcal_per_mol": 102.4}
{"bond": "C-N", "radicals_formed": "CCc1[c]nccc1 + [NH2] (amino radical)", "bond_dissociation_enthalpy_kcal_per_mol": 104.4}
{"bond": "C-H", "radicals_formed": "CCc1cc[c]nc1N + [H] (hydrogen atom)", "bond_dissociation_enthalpy_kcal_per_mol": 107.7}
{"bond": "C-H", "radicals_formed": "CCc1[c]ccnc1N + [H] (hydrogen atom)", "bond_dissociation_enthalpy_kcal_per_mol": 111.5}
{"bond": "C-H", "radicals_formed": "CCc1c[c]cnc1N + [H] (hydrogen atom)", "bond_dissociation_enthalpy_kcal_per_mol": 114.1}

CCc1cccnc1N(C)C

{"bond": "C-N", "radicals_formed": "CCc1cccnc1[N]C + [CH3] (methyl radical)", "bond_dissociation_enthalpy_kcal_per_mol": 68.9}
{"bond": "C-C", "radicals_formed": "[CH3] (methyl radical) + [CH2]c1cccnc1N(C)C", "bond_dissociation_enthalpy_kcal_per_mol": 75.8}
{"bond": "C-H", "radicals_formed": "C[CH]c1cccnc1N(C)C + [H] (hydrogen atom)", "bond_dissociation_enthalpy_kcal_per_mol": 85.9}
{"bond": "C-H", "radicals_formed": "[CH2]N(C)c1ncccc1CC + [H] (hydrogen atom)", "bond_dissociation_enthalpy_kcal_per_mol": 91.4}
{"bond": "C-N", "radicals_formed": "CCc1[c]nccc1 + C[N]C", "bond_dissociation_enthalpy_kcal_per_mol": 91.5}
{"bond": "C-C", "radicals_formed": "[CH2]C (ethyl radical) + CN(C)c1[c]cccn1", "bond_dissociation_enthalpy_kcal_per_mol": 96.9}
{"bond": "C-H", "radicals_formed": "[CH2]Cc1cccnc1N(C)C + [H] (hydrogen atom)", "bond_dissociation_enthalpy_kcal_per_mol": 100.9}
{"bond": "C-H", "radicals_formed": "CCc1cc[c]nc1N(C)C + [H] (hydrogen atom)", "bond_dissociation_enthalpy_kcal_per_mol": 107.1}
{"bond": "C-H", "radicals_formed": "CCc1[c]ccnc1N(C)C + [H] (hydrogen atom)", "bond_dissociation_enthalpy_kcal_per_mol": 110.8}
{"bond": "C-H", "radicals_formed": "CCc1c[c]cnc1N(C)C + [H] (hydrogen atom)", "bond_dissociation_enthalpy_kcal_per_mol": 113.7}

CCc1cccnc1NC(C)=O

{"bond": "C-C", "radicals_formed": "[CH3] (methyl radical) + [CH2]c1cccnc1NC(C)=O", "bond_dissociation_enthalpy_kcal_per_mol": 77.5}
{"bond": "C-N", "radicals_formed": "CCc1cccnc1[NH] + C[C]=O (acetyl radical)", "bond_dissociation_enthalpy_kcal_per_mol": 82.7}
{"bond": "C-H", "radicals_formed": "C[CH]c1cccnc1NC(C)=O + [H] (hydrogen atom)", "bond_dissociation_enthalpy_kcal_per_mol": 87.4}
{"bond": "C-C", "radicals_formed": "CCc1cccnc1N[C]=O + [CH3] (methyl radical)", "bond_dissociation_enthalpy_kcal_per_mol": 87.4}
{"bond": "N-H", "radicals_formed": "CCc1cccnc1[N]C(C)=O + [H] (hydrogen atom)", "bond_dissociation_enthalpy_kcal_per_mol": 96.5}
{"bond": "C-H", "radicals_formed": "[CH2]C(=O)Nc1ncccc1CC + [H] (hydrogen atom)", "bond_dissociation_enthalpy_kcal_per_mol": 97.9}
{"bond": "C-C", "radicals_formed": "[CH2]C (ethyl radical) + CC(=O)Nc1[c]cccn1", "bond_dissociation_enthalpy_kcal_per_mol": 100.0}
{"bond": "C-H", "radicals_formed": "[CH2]Cc1cccnc1NC(C)=O + [H] (hydrogen atom)", "bond_dissociation_enthalpy_kcal_per_mol": 100.9}
{"bond": "C-N", "radicals_formed": "CCc1[c]nccc1 + CC([NH])=O", "bond_dissociation_enthalpy_kcal_per_mol": 106.6}
{"bond": "C-H", "radicals_formed": "CCc1cc[c]nc1NC(C)=O + [H] (hydrogen atom)", "bond_dissociation_enthalpy_kcal_per_mol": 107.8}
{"bond": "C-H", "radicals_formed": "CCc1[c]ccnc1NC(C)=O + [H] (hydrogen atom)", "bond_dissociation_enthalpy_kcal_per_mol": 111.5}
{"bond": "C-H", "radicals_formed": "CCc1c[c]cnc1NC(C)=O + [H] (hydrogen atom)", "bond_dissociation_enthalpy_kcal_per_mol": 113.7}

CCc1cccnc1S(C)(=O)=O

{"bond": "C-S", "radicals_formed": "CCc1cccnc1[S](=O)=O + [CH3] (methyl radical)", "bond_dissociation_enthalpy_kcal_per_mol": 73.8}
{"bond": "C-S", "radicals_formed": "CCc1[c]nccc1 + C[S](=O)=O", "bond_dissociation_enthalpy_kcal_per_mol": 76.4}
{"bond": "C-C", "radicals_formed": "[CH3] (methyl radical) + [CH2]c1cccnc1S(C)(=O)=O", "bond_dissociation_enthalpy_kcal_per_mol": 79.2}
{"bond": "C-H", "radicals_formed": "C[CH]c1cccnc1S(C)(=O)=O + [H] (hydrogen atom)", "bond_dissociation_enthalpy_kcal_per_mol": 88.5}
{"bond": "C-H", "radicals_formed": "[CH2]Cc1cccnc1S(C)(=O)=O + [H] (hydrogen atom)", "bond_dissociation_enthalpy_kcal_per_mol": 102.3}
{"bond": "C-H", "radicals_formed": "[CH2]S(=O)(=O)c1ncccc1CC + [H] (hydrogen atom)", "bond_dissociation_enthalpy_kcal_per_mol": 105.3}
{"bond": "C-C", "radicals_formed": "[CH2]C (ethyl radical) + CS(=O)(=O)c1[c]cccn1", "bond_dissociation_enthalpy_kcal_per_mol": 105.9}
{"bond": "C-H", "radicals_formed": "CCc1cc[c]nc1S(C)(=O)=O + [H] (hydrogen atom)", "bond_dissociation_enthalpy_kcal_per_mol": 108.8}
{"bond": "C-H", "radicals_formed": "CCc1[c]ccnc1S(C)(=O)=O + [H] (hydrogen atom)", "bond_dissociation_enthalpy_kcal_per_mol": 112.4}
{"bond": "C-H", "radicals_formed": "CCc1c[c]cnc1S(C)(=O)=O + [H] (hydrogen atom)", "bond_dissociation_enthalpy_kcal_per_mol": 113.6}

CCc1cccnc1[N+](=O)[O-]

{"bond": "C-N", "radicals_formed": "CCc1[c]nccc1 + O=[N+][O-]", "bond_dissociation_enthalpy_kcal_per_mol": 65.1}
{"bond": "C-C", "radicals_formed": "[CH3] (methyl radical) + [CH2]c1cccnc1[N+](=O)[O-]", "bond_dissociation_enthalpy_kcal_per_mol": 79.4}
{"bond": "C-H", "radicals_formed": "C[CH]c1cccnc1[N+](=O)[O-] + [H] (hydrogen atom)", "bond_dissociation_enthalpy_kcal_per_mol": 88.7}
{"bond": "C-H", "radicals_formed": "[CH2]Cc1cccnc1[N+](=O)[O-] + [H] (hydrogen atom)", "bond_dissociation_enthalpy_kcal_per_mol": 102.4}
{"bond": "C-C", "radicals_formed": "[CH2]C (ethyl radical) + O=[N+]([O-])c1[c]cccn1", "bond_dissociation_enthalpy_kcal_per_mol": 104.2}
{"bond": "C-H", "radicals_formed": "CCc1cc[c]nc1[N+](=O)[O-] + [H] (hydrogen atom)", "bond_dissociation_enthalpy_kcal_per_mol": 109.3}
{"bond": "C-H", "radicals_formed": "CCc1[c]ccnc1[N+](=O)[O-] + [H] (hydrogen atom)", "bond_dissociation_enthalpy_kcal_per_mol": 112.8}
{"bond": "C-H", "radicals_formed": "CCc1c[c]cnc1[N+](=O)[O-] + [H] (hydrogen atom)", "bond_dissociation_enthalpy_kcal_per_mol": 114.0}

CCc1ncccc1C

{"bond": "C-C", "radicals_formed": "[CH3] (methyl radical) + [CH2]c1ncccc1C", "bond_dissociation_enthalpy_kcal_per_mol": 78.2}
{"bond": "C-H", "radicals_formed": "C[CH]c1ncccc1C + [H] (hydrogen atom)", "bond_dissociation_enthalpy_kcal_per_mol": 87.4}
{"bond": "C-H", "radicals_formed": "[CH2]c1cccnc1CC + [H] (hydrogen atom)", "bond_dissociation_enthalpy_kcal_per_mol": 90.0}
{"bond": "C-C", "radicals_formed": "[CH2]C (ethyl radical) + Cc1[c]nccc1", "bond_dissociation_enthalpy_kcal_per_mol": 97.8}
{"bond": "C-H", "radicals_formed": "[CH2]Cc1ncccc1C + [H] (hydrogen atom)", "bond_dissociation_enthalpy_kcal_per_mol": 101.5}
{"bond": "C-C", "radicals_formed": "CCc1[c]cccn1 + [CH3] (methyl radical)", "bond_dissociation_enthalpy_kcal_per_mol": 102.9}
{"bond": "C-H", "radicals_formed": "CCc1n[c]ccc1C + [H] (hydrogen atom)", "bond_dissociation_enthalpy_kcal_per_mol": 107.2}
{"bond": "C-H", "radicals_formed": "CCc1ncc[c]c1C + [H] (hydrogen atom)", "bond_dissociation_enthalpy_kcal_per_mol": 111.7}
{"bond": "C-H", "radicals_formed": "CCc1nc[c]cc1C + [H] (hydrogen atom)", "bond_dissociation_enthalpy_kcal_per_mol": 113.2}